**Calculated acidities of ON=Cc1cn[nH]n1 (isolated molecules, 298.15 K, ±0.5 kcal/mol)**

ion formed: atom | deprotonation enthalpy (kcal/mol)
ON=Cc1cn[n-]n1: N | 329.2
[O-]N=Cc1cn[nH]n1: O | 351.9